# Conformers, computed (gas phase, atoms numbered as in the SMILES, hydrogens last, from a machine-learned potential, ±0.4 kJ/mol)

## O=C1[C@H]([N+](=O)[O-])CC[C@@H]1c1ccncc1

| conformer | shape | ΔE (kJ/mol) |
| --- | --- | --- |
| 1 | C2-C3-N4-O5 138°; C8-C9-C10-C11 112° | 0.0 |
| 2 | C2-C3-N4-O5 -69°; C8-C9-C10-C11 -89° | 3.5 |
| 3 | C2-C3-N4-O5 133°; C8-C9-C10-C11 177° | 4.7 |
| 4 | C2-C3-N4-O5 -68°; C8-C9-C10-C11 -4° | 5.7 |

## O=C1CCC[C@@H]1B(O)O

| conformer | shape | ΔE (kJ/mol) |
| --- | --- | --- |
| 1 | C5-C6-B7-O8 30°; C6-B7-O8-H17 179°; C6-B7-O9-H18 4°; hydrogen bond O9-H···O1 1.96 Å | 0.0 |
| 2 | C5-C6-B7-O8 25°; C6-B7-O8-H17 178°; C6-B7-O9-H18 5°; hydrogen bond O9-H···O1 2.03 Å | 1.6 |
| 3 | C5-C6-B7-O8 134°; C6-B7-O8-H17 177°; C6-B7-O9-H18 -177° | 31.9 |
| 4 | C5-C6-B7-O8 -40°; C6-B7-O8-H17 -179°; C6-B7-O9-H18 176° | 33.2 |

## O=C1CCC[C@@H]1C(F)(F)F

| conformer | shape | ΔE (kJ/mol) |
| --- | --- | --- |
| 1 | C5-C6-C7-F8 55° | 0.0 |
| 2 | C5-C6-C7-F8 60° | 2.0 |

## O=C1CCC[C@@H]1C1CCC1

| conformer | shape | ΔE (kJ/mol) |
| --- | --- | --- |
| 1 | C5-C6-C7-C8 65° | 0.0 |
| 2 | C5-C6-C7-C8 49° | 0.9 |
| 3 | C5-C6-C7-C8 -178° | 3.3 |
| 4 | C5-C6-C7-C8 175° | 4.0 |
| 5 | C5-C6-C7-C8 49° | 13.2 |

## O=C1CCC[C@@H]1CF

| conformer | shape | ΔE (kJ/mol) |
| --- | --- | --- |
| 1 | C5-C6-C7-F8 -54° | 0.0 |
| 2 | C5-C6-C7-F8 -53° | 2.6 |
| 3 | C5-C6-C7-F8 161° | 11.5 |
| 4 | C5-C6-C7-F8 -179° | 14.6 |

## O=C1CCC[C@@H]1Cc1ccccc1

| conformer | shape | ΔE (kJ/mol) |
| --- | --- | --- |
| 1 | C5-C6-C7-C8 -54°; C6-C7-C8-C9 97° | 0.0 |
| 2 | C5-C6-C7-C8 64°; C6-C7-C8-C9 79° | 1.8 |
| 3 | C5-C6-C7-C8 -53°; C6-C7-C8-C9 95° | 2.2 |
| 4 | C5-C6-C7-C8 68°; C6-C7-C8-C9 73° | 5.0 |
| 5 | C5-C6-C7-C8 150°; C6-C7-C8-C9 82° | 9.2 |